Conformers, calculated (gas phase, atoms numbered as in the SMILES, hydrogens last, from a machine-learned potential, ±0.1 kcal/mol)

CCO[C@H]1C[C@H]2CCNC[C@@H]2[C@@H](B(O)O)C1

conformer	shape	energy above the lowest (kcal/mol)
1	C1-C2-O3-C4 -111°; C2-O3-C4-C5 69°; C11-C12-B13-O14 -115°; C12-B13-O14-H35 -180°; C12-B13-O15-H36 2°; O3 on C4 equatorial; C7 on C6 equatorial; C10 on C11 equatorial; B13 on C12 equatorial; C5 on C6 equatorial; C12 on C11 equatorial	0.00
2	C1-C2-O3-C4 -174°; C2-O3-C4-C5 164°; C11-C12-B13-O14 -146°; C12-B13-O14-H35 -176°; C12-B13-O15-H36 177°; O3 on C4 equatorial; C7 on C6 equatorial; C10 on C11 equatorial; B13 on C12 equatorial; C5 on C6 equatorial; C12 on C11 equatorial	0.58
3	C1-C2-O3-C4 174°; C2-O3-C4-C5 75°; C11-C12-B13-O14 42°; C12-B13-O14-H35 177°; C12-B13-O15-H36 -177°; O3 on C4 equatorial; C7 on C6 equatorial; C10 on C11 equatorial; B13 on C12 equatorial; C5 on C6 equatorial; C12 on C11 equatorial	0.63
4	C1-C2-O3-C4 85°; C2-O3-C4-C5 85°; C11-C12-B13-O14 36°; C12-B13-O14-H35 177°; C12-B13-O15-H36 -176°; O3 on C4 equatorial; C7 on C6 equatorial; C10 on C11 equatorial; B13 on C12 equatorial; C5 on C6 equatorial; C12 on C11 equatorial	1.74

O=[N+]([O-])c1cccc(/C=C\c2ccc(Cl)cc2)c1

conformer	shape	energy above the lowest (kcal/mol)
1	O1-N2-C4-C5 178°; C7-C8-C9-C10 41°; C9-C10-C11-C12 -141°	0.00
2	O1-N2-C4-C5 -1°; C7-C8-C9-C10 -38°; C9-C10-C11-C12 -43°	0.01
3	O1-N2-C4-C5 3°; C7-C8-C9-C10 -143°; C9-C10-C11-C12 41°	0.13
4	O1-N2-C4-C5 178°; C7-C8-C9-C10 -141°; C9-C10-C11-C12 37°	0.19

CC(C)/C=C/CF

conformer	shape	energy above the lowest (kcal/mol)
1	C1-C2-C4-C5 121°; C4-C5-C6-F7 121°	0.00
2	C1-C2-C4-C5 -3°; C4-C5-C6-F7 -120°	0.22

CC[C@H]1CCS[C@H](OC(=O)c2cc[nH]c2C(C)(C)C)S1

conformer	shape	energy above the lowest (kcal/mol)
1	C1-C2-C3-C4 69°; S6-C7-O8-C9 147°; C7-O8-C9-O10 -5°; O8-C9-C11-C12 1°; N14-C15-C16-C17 119°; C2 on C3 equatorial; O8 on C7 axial	0.00
2	C1-C2-C3-C4 -58°; S6-C7-O8-C9 148°; C7-O8-C9-O10 -3°; O8-C9-C11-C12 3°; N14-C15-C16-C17 -120°; C2 on C3 equatorial; O8 on C7 axial	0.35
3	C1-C2-C3-C4 -60°; S6-C7-O8-C9 86°; C7-O8-C9-O10 4°; O8-C9-C11-C12 -3°; N14-C15-C16-C17 1°; C2 on C3 equatorial; O8 on C7 axial	0.35
4	C1-C2-C3-C4 -58°; S6-C7-O8-C9 117°; C7-O8-C9-O10 0°; O8-C9-C11-C12 -2°; N14-C15-C16-C17 120°; C2 on C3 equatorial; O8 on C7 axial	0.63
5	C1-C2-C3-C4 -60°; S6-C7-O8-C9 142°; C7-O8-C9-O10 1°; O8-C9-C11-C12 -174°; N14-C15-C16-C17 -122°; C2 on C3 equatorial; O8 on C7 axial	1.94

CC[C@H]1CCS[C@@H](OC(=O)c2cc[nH]c2C(C)(C)C)S1

conformer	shape	energy above the lowest (kcal/mol)
1	C1-C2-C3-C4 175°; S6-C7-O8-C9 -87°; C7-O8-C9-O10 -2°; O8-C9-C11-C12 4°; N14-C15-C16-C17 -121°; C2 on C3 axial; O8 on C7 axial	0.00
2	C1-C2-C3-C4 172°; S6-C7-O8-C9 -155°; C7-O8-C9-O10 8°; O8-C9-C11-C12 -12°; N14-C15-C16-C17 3°	1.79
3	C1-C2-C3-C4 175°; S6-C7-O8-C9 -115°; C7-O8-C9-O10 -1°; O8-C9-C11-C12 0°; N14-C15-C16-C17 -119°; C2 on C3 equatorial; O8 on C7 equatorial	2.46
4	C1-C2-C3-C4 -66°; S6-C7-O8-C9 -150°; C7-O8-C9-O10 2°; O8-C9-C11-C12 -10°; N14-C15-C16-C17 3°	2.65
5	C1-C2-C3-C4 67°; S6-C7-O8-C9 -105°; C7-O8-C9-O10 0°; O8-C9-C11-C12 2°; N14-C15-C16-C17 0°; C2 on C3 equatorial; O8 on C7 equatorial	2.83

Oc1ccc(CF)o1

conformer	shape	energy above the lowest (kcal/mol)
1	H9-O1-C2-C3 -179°; C4-C5-C6-F7 -1°	0.00
2	H9-O1-C2-C3 0°; C4-C5-C6-F7 0°	0.46